Conformers, computed (gas phase, atoms numbered as in the SMILES, hydrogens last, ±0.4 kJ/mol):

CCCC(=S)c1ccncc1:

conformer: shape, ΔE (kJ/mol)
1: C1-C2-C3-C4 -179°; C2-C3-C4-S5 -105°; C3-C4-C6-C7 -164°, 0.00
2: C1-C2-C3-C4 179°; C2-C3-C4-S5 93°; C3-C4-C6-C7 5°, 0.17
3: C1-C2-C3-C4 59°; C2-C3-C4-S5 -116°; C3-C4-C6-C7 28°, 0.19
4: C1-C2-C3-C4 62°; C2-C3-C4-S5 74°; C3-C4-C6-C7 146°, 3.85

CCCC(C)=S:

1: C1-C2-C3-C4 -179°; C2-C3-C4-C5 86°, 0.00
2: C1-C2-C3-C4 60°; C2-C3-C4-C5 58°, 0.26
3: C1-C2-C3-C4 -62°; C2-C3-C4-C5 109°, 1.61

CN(C)C(=S)CC=O:

1: C1-N2-C4-S5 174°; N2-C4-C6-C7 83°; C4-C6-C7-O8 -116°, 0.00
2: C1-N2-C4-S5 -174°; N2-C4-C6-C7 -73°; C4-C6-C7-O8 13°, 2.46
3: C1-N2-C4-S5 3°; N2-C4-C6-C7 167°; C4-C6-C7-O8 132°, 5.65